Bonds broken and formed, calculated (gas phase, 298.15 K, bond dissociation enthalpies in kJ/mol, machine-learned potential, ±2 kJ/mol)

NCC1CC(Br)OC1=O + OO (hydrogen peroxide) -> NO (hydroxylamine) + O=C1OC(Br)CC1CO: ΔH -90.6 kJ/mol
  broken: N-C in NCC1CC(Br)OC1=O 369.4, O-O in OO (hydrogen peroxide) 209.5
  formed: N-O in NO (hydroxylamine) 265.9, C-O in O=C1OC(Br)CC1CO 403.6

NCC1CC(C(N)=O)C(=O)O1 + OO (hydrogen peroxide) -> NC(=O)O + NCC1CC(O)C(=O)O1: ΔH -269.6 kJ/mol
  broken: C-C in NCC1CC(C(N)=O)C(=O)O1 351.4, O-O in OO (hydrogen peroxide) 209.5
  formed: C-O in NC(=O)O 457.1, C-O in NCC1CC(O)C(=O)O1 373.4